**Geometry, computed (isolated molecules, Å, at the energy minimum)**

F/C=C/P, C2H4FP:

Rotational constants (GHz): 39.056, 2.353, 2.256

8
C2H4FP
P -1.0370 0.8091 -0.9962
C -0.0467 -0.5516 -0.3179
H -0.4888 1.8310 -0.1901
H 1.2680 0.5697 0.9573
H -0.2310 -1.5503 -0.6930
C 0.9662 -0.3699 0.5177
H -2.1822 0.6491 -0.1828
F 1.7515 -1.3871 0.9051

CS(=O)(=O)c1cnc(Cl)[nH]1, C4H5ClN2O2S:

Rotational constants (GHz): 2.592, 0.536, 0.493

15
C4H5ClN2O2S
C 1.9527 -1.0899 -0.3433
S 1.0022 0.2034 -1.0752
H 2.7541 -1.3076 -1.0463
H 2.3564 -0.7365 0.6009
H -1.7975 -0.6762 -0.9420
N -1.6749 1.0804 1.7147
O 1.8121 1.3785 -1.1041
C -0.3001 0.4693 0.0432
N -1.5233 -0.1374 -0.1369
H 1.3204 -1.9620 -0.2040
C -2.2978 0.2797 0.8874
H 0.3344 1.8268 1.6534
O 0.3901 -0.3205 -2.2622
C -0.4142 1.2096 1.1900
Cl -3.9147 -0.2175 1.0243

C=C[C@@H](OC(=O)CN)C(F)(F)F, C6H8F3NO2:

Rotational constants (GHz): 1.433, 0.575, 0.490

20
C6H8F3NO2
F 1.2568 2.0709 -2.2442
C -0.0568 -0.8403 2.4602
H -0.9391 -1.3020 -3.8218
H -0.1746 -1.8871 2.1796
F 1.5393 2.0902 -0.1057
C -0.3916 -0.0038 1.2435
F 2.5568 0.6247 -1.3110
H -0.6702 0.9893 -0.9428
C 0.1163 -0.6123 -2.1395
H -0.7188 0.4189 3.8998
O -1.2439 0.8383 1.1868
C 0.2185 0.3650 -1.0162
O 0.4109 -0.3500 0.2055
H 0.9059 -1.3490 -2.2064
N -0.8402 -0.5498 3.6368
H -1.6747 0.1479 -2.9432
C 1.4122 1.2964 -1.1699
H -1.8240 -0.6572 3.4304
C -0.8858 -0.5885 -3.0133
H 1.0034 -0.7018 2.6715

OB(O)/C=C\Cc1ccccc1, C9H11BO2:

Rotational constants (GHz): 2.286, 0.444, 0.405

23
C9H11BO2
H 2.2430 -1.3159 1.7210
C 0.7325 -0.9151 3.1936
C 0.5232 1.3217 -2.1038
H 2.0203 1.2137 -0.6476
H -0.9601 -0.4472 4.4277
B -0.6979 0.8064 -2.9217
H -1.5111 0.0493 0.2046
H 1.8914 -1.2487 -0.6131
C 0.9509 -0.6941 -0.6074
O -1.3738 -0.3272 -2.5748
H 0.8721 2.3259 -2.3339
C 1.2268 -0.9844 1.8936
H -0.6534 2.2736 -4.2142
C 1.2038 0.6879 -1.1353
C -1.3813 -0.1505 2.3405
O -1.1637 1.4896 -4.0142
H -2.3994 0.1716 2.5097
H 1.3664 -1.1889 4.0255
C -0.5731 -0.4985 3.4198
H 0.2433 -1.2176 -1.2444
H -2.1010 -0.4928 -3.1794
C -0.8842 -0.2185 1.0455
C 0.4254 -0.6400 0.8083

CN(C)COB(O)O, C3H10BNO3:

Rotational constants (GHz): 3.688, 1.219, 1.106

18
C3H10BNO3
O -1.1524 0.4561 0.2380
C 0.1053 1.1613 0.1802
H 1.4999 0.1069 -2.6431
C 1.5039 -0.7590 -0.1485
H -0.1812 -0.2354 -2.1948
C 0.6598 0.4515 -2.0423
H -0.1266 2.1424 -0.2273
H 0.7224 -1.5266 -0.2271
O -0.6934 -0.3283 2.4323
H -1.0827 -0.8687 3.1205
H 0.5045 1.2538 1.1875
N 1.0712 0.5326 -0.6519
H 2.3666 -1.0948 -0.7213
H 0.3677 1.4398 -2.3935
B -1.5022 -0.2699 1.3313
H -3.1686 -0.8365 0.5229
H 1.7909 -0.6667 0.8968
O -2.6849 -0.9585 1.3402